# Computed electron affinities of radicals (isolated molecules, 298.15 K, machine-learned potential, ±0.6 kcal/mol)

radical	anion	electron affinity (kcal/mol)
[CH2]C(=O)NC1CC(=O)N(C(C)(C)C)C1	[CH2-]C(=O)NC1CC(=O)N(C(C)(C)C)C1	43.7
CC(=O)NC1[CH]C(=O)N(C(C)(C)C)C1	CC(=O)NC1[CH-]C(=O)N(C(C)(C)C)C1	47.7
CC(=O)[N]C1CC(=O)N(C(C)(C)C)C1	CC(=O)[N-]C1CC(=O)N(C(C)(C)C)C1	71.9